Effects of one substituent, calculated (isolated molecules, 298.15 K, ±0.5 kcal/mol)

Bond dissociation enthalpy:

substituent,molecule,product,bond dissociation enthalpy (kcal/mol)
amino,Cc1ccc(N)cc1,Cc1[c]cc(N)cc1 + [H],112.3
2-furyl,Cc1ccc(-c2ccco2)cc1 (2-(4-methylphenyl)furan),Cc1[c]cc(-c2ccco2)cc1 + [H],112.6
propynyl,CC#Cc1ccc(C)cc1,CC#Cc1c[c]c(C)cc1 + [H],112.6
ethynyl,C#Cc1ccc(C)cc1 ((4-methylphenyl)acetylene),C#Cc1c[c]c(C)cc1 + [H],112.7
methylthio,CSc1ccc(C)cc1,CSc1c[c]c(C)cc1 + [H],112.3

substituent,molecule,product,bond dissociation enthalpy (kcal/mol)
nitrooxy,NCC(O)CO[N+](=O)[O-],[CH2]N + O=[N+]([O-])OC[CH]O,79.0
formyl,NCC(O)CC=O,[CH2]N + O=CC[CH]O,80.9
ethyl,CCCC(O)CN,CCC[CH]O + [CH2]N,82.3
H,CC(O)CN,C[CH]O + [CH2]N,81.9
aminomethyl,NCCC(O)CN,NCC[CH]O + [CH2]N,78.7

Deprotonation enthalpy:

substituent,molecule,product,deprotonation enthalpy (kcal/mol)
carbamoyl,N#Cc1c[nH]c2cc(C(N)=O)ccc12,N#Cc1c[n-]c2cc(C(N)=O)ccc12,325.8
vinyl,C=Cc1ccc2c(C#N)c[nH]c2c1,C=Cc1ccc2c(C#N)c[n-]c2c1,329.5
aminomethyl,N#Cc1c[nH]c2cc(CN)ccc12,N#Cc1c[n-]c2cc(CN)ccc12,330.7
benzyl,N#Cc1c[nH]c2cc(Cc3ccccc3)ccc12,N#Cc1c[n-]c2cc(Cc3ccccc3)ccc12,330.9
H,N#Cc1c[nH]c2ccccc12,N#Cc1c[n-]c2ccccc12,332.0